## Electron affinities of radicals (calculated, gas phase, 298.15 K, ±0.019 eV)

| radical | anion | electron affinity (eV) |
| --- | --- | --- |
| CCC(C)(C)C[NH] | CCC(C)(C)C[NH-] | 0.832 |
| C=CCOCC=C[NH] | C=CCOCC=C[NH-] | 1.614 |
| C=Cc1cocc1[O] | C=Cc1cocc1[O-] | 1.958 |
| CCC1CCCC([S])C1 | CCC1CCCC([S-])C1 | 2.118 |
| N#C[CH]SCF | N#C[CH-]SCF | 2.135 |
| [CH2]C(=O)CSSC | [CH2-]C(=O)CSSC | 2.292 |
| CSS[CH]C(C)=O | CSS[CH-]C(C)=O | 2.331 |
| COC(=O)C1([O])CCC1 | COC(=O)C1([O-])CCC1 | 2.404 |
| CSC1=NC=C[N]1 | CSc1ncc[n-]1 | 2.406 |
| [S]c1ccncn1 | [S-]c1ccncn1 | 3.109 |
| FCC1=CC=N[N]1 | FCc1ccn[n-]1 | 3.181 |
| [NH]c1nc(Br)no1 | [NH-]c1nc(Br)no1 | 3.213 |